**Conformers of C=CC[C@@H]1CC[C@@H]1O (calculated, gas phase, atoms numbered as in the SMILES, hydrogens last, from a machine-learned potential, ±0.4 kJ/mol)**

conformer: shape, ΔE (kJ/mol)
1: C1-C2-C3-C4 -119°; C2-C3-C4-C5 169°; C6-C7-O8-H20 -169°, 0.0
2: C1-C2-C3-C4 122°; C2-C3-C4-C5 46°; C6-C7-O8-H20 -50°, 0.4
3: C1-C2-C3-C4 6°; C2-C3-C4-C5 177°; C6-C7-O8-H20 -158°, 1.1
4: C1-C2-C3-C4 -118°; C2-C3-C4-C5 -179°; C6-C7-O8-H20 -161°, 1.2
5: C1-C2-C3-C4 117°; C2-C3-C4-C5 -75°; C6-C7-O8-H20 78°, 2.1